# Computed bond lengths and angles (gas phase, atoms numbered as in the SMILES, hydrogens last)

## CO/C=C\c1cc([C@H](C)C(C)=O)ccn1

| bond | length (Å) |
| --- | --- |
| C1-O2 | 1.420 |
| O2-C3 | 1.356 |
| C3=C4 | 1.340 |
| C4-C5 | 1.460 |
| C5:C6 | 1.402 |
| C6:C7 | 1.388 |
| C7-C8 | 1.513 |
| C8-C9 | 1.523 |
| C8-C10 | 1.526 |
| C10-C11 | 1.506 |
| C10=O12 | 1.210 |
| C7:C13 | 1.393 |
| C13:C14 | 1.388 |
| C14:N15 | 1.333 |
| N15:C5 | 1.345 |

| angle | value (degrees) |
| --- | --- |
| C1-O2-C3 | 113.7 |
| O2-C3-C4 | 124.5 |
| C3-C4-C5 | 129.1 |
| C4-C5-C6 | 123.7 |
| C4-C5-N15 | 114.4 |
| C6-C5-N15 | 121.9 |
| C5-C6-C7 | 119.7 |
| C6-C7-C8 | 121.2 |
| C6-C7-C13 | 118.1 |
| C8-C7-C13 | 120.7 |
| C7-C8-C9 | 111.8 |
| C7-C8-C10 | 108.3 |
| C9-C8-C10 | 111.7 |
| C8-C10-C11 | 116.1 |

## FC(F)(F)O[C@H]1CCS[C@H](CNc2nccc3ccccc23)C1

| bond | length (Å) |
| --- | --- |
| F1-C2 | 1.322 |
| C2-F3 | 1.341 |
| C2-F4 | 1.340 |
| C2-O5 | 1.332 |
| O5-C6 | 1.458 |
| C6-C7 | 1.517 |
| C7-C8 | 1.520 |
| C8-S9 | 1.808 |
| S9-C10 | 1.820 |
| C10-C11 | 1.530 |
| C11-N12 | 1.448 |
| N12-C13 | 1.372 |
| C13:N14 | 1.315 |
| N14:C15 | 1.360 |
| C15:C16 | 1.363 |
| C16:C17 | 1.420 |
| C17:C18 | 1.414 |
| C18:C19 | 1.373 |
| C19:C20 | 1.408 |
| C20:C21 | 1.375 |
| C21:C22 | 1.412 |
| C10-C23 | 1.522 |
| C23-C6 | 1.518 |
| C22:C13 | 1.445 |
| C22:C17 | 1.412 |

| angle | value (degrees) |
| --- | --- |
| F1-C2-F3 | 108.1 |
| F1-C2-F4 | 108.2 |
| F1-C2-O5 | 108.7 |
| F3-C2-F4 | 106.2 |
| F3-C2-O5 | 112.6 |
| F4-C2-O5 | 112.9 |
| C2-O5-C6 | 115.5 |
| O5-C6-C7 | 106.9 |
| O5-C6-C23 | 108.7 |
| C7-C6-C23 | 113.9 |
| C6-C7-C8 | 112.6 |
| C7-C8-S9 | 112.6 |
| C8-S9-C10 | 99.0 |
| S9-C10-C11 | 107.5 |

## FC(F)(F)O[C@H]1CCS[C@@H](CNc2nccc3ccccc23)C1

| bond | length (Å) |
| --- | --- |
| F1-C2 | 1.321 |
| C2-F3 | 1.342 |
| C2-F4 | 1.341 |
| C2-O5 | 1.332 |
| O5-C6 | 1.452 |
| C6-C7 | 1.515 |
| C7-C8 | 1.522 |
| C8-S9 | 1.806 |
| S9-C10 | 1.812 |
| C10-C11 | 1.530 |
| C11-N12 | 1.446 |
| N12-C13 | 1.371 |
| C13:N14 | 1.315 |
| N14:C15 | 1.361 |
| C15:C16 | 1.363 |
| C16:C17 | 1.420 |
| C17:C18 | 1.414 |
| C18:C19 | 1.372 |
| C19:C20 | 1.408 |
| C20:C21 | 1.375 |
| C21:C22 | 1.412 |
| C10-C23 | 1.522 |
| C23-C6 | 1.516 |
| C22:C13 | 1.443 |
| C22:C17 | 1.412 |

| angle | value (degrees) |
| --- | --- |
| F1-C2-F3 | 108.2 |
| F1-C2-F4 | 108.1 |
| F1-C2-O5 | 108.7 |
| F3-C2-F4 | 106.1 |
| F3-C2-O5 | 112.9 |
| F4-C2-O5 | 112.7 |
| C2-O5-C6 | 115.5 |
| O5-C6-C7 | 106.9 |
| O5-C6-C23 | 108.3 |
| C7-C6-C23 | 113.7 |
| C6-C7-C8 | 111.4 |
| C7-C8-S9 | 112.7 |
| C8-S9-C10 | 97.8 |
| S9-C10-C11 | 106.9 |

## C[C@](CSc1ccccc1)(OCCCO)Oc1nnsn1

| bond | length (Å) |
| --- | --- |
| C1-C2 | 1.521 |
| C2-C3 | 1.526 |
| C3-S4 | 1.805 |
| S4-C5 | 1.775 |
| C5:C6 | 1.395 |
| C6:C7 | 1.390 |
| C7:C8 | 1.392 |
| C8:C9 | 1.390 |
| C9:C10 | 1.392 |
| C2-O11 | 1.384 |
| O11-C12 | 1.437 |
| C12-C13 | 1.516 |
| C13-C14 | 1.523 |
| C14-O15 | 1.413 |
| C2-O16 | 1.457 |
| O16-C17 | 1.321 |
| C17:N18 | 1.380 |
| N18:N19 | 1.286 |
| N19:S20 | 1.658 |
| S20:N21 | 1.624 |
| C10:C5 | 1.394 |
| N21:C17 | 1.314 |

| angle | value (degrees) |
| --- | --- |
| C1-C2-C3 | 110.6 |
| C1-C2-O11 | 112.9 |
| C1-C2-O16 | 110.6 |
| C3-C2-O11 | 106.8 |
| C3-C2-O16 | 111.4 |
| O11-C2-O16 | 104.3 |
| C2-C3-S4 | 116.0 |
| C3-S4-C5 | 102.0 |
| S4-C5-C6 | 120.6 |
| S4-C5-C10 | 119.2 |
| C6-C5-C10 | 120.1 |
| C5-C6-C7 | 119.9 |
| C6-C7-C8 | 120.1 |
| C7-C8-C9 | 119.9 |

## N#Cc1ccc(C[P@H]C2CCC2)cc1

| bond | length (Å) |
| --- | --- |
| N1#C2 | 1.158 |
| C2-C3 | 1.434 |
| C3:C4 | 1.397 |
| C4:C5 | 1.385 |
| C5:C6 | 1.398 |
| C6-C7 | 1.500 |
| C7-P8 | 1.863 |
| P8-C9 | 1.833 |
| C9-C10 | 1.550 |
| C10-C11 | 1.544 |
| C11-C12 | 1.544 |
| C6:C13 | 1.395 |
| C13:C14 | 1.388 |
| C14:C3 | 1.395 |
| C12-C9 | 1.551 |

| angle | value (degrees) |
| --- | --- |
| N1-C2-C3 | 180.0 |
| C2-C3-C4 | 120.0 |
| C2-C3-C14 | 120.0 |
| C4-C3-C14 | 120.0 |
| C3-C4-C5 | 119.7 |
| C4-C5-C6 | 120.9 |
| C5-C6-C7 | 120.6 |
| C5-C6-C13 | 118.7 |
| C7-C6-C13 | 120.7 |
| C6-C7-P8 | 109.9 |
| C7-P8-C9 | 99.8 |
| P8-C9-C10 | 122.2 |
| P8-C9-C12 | 116.9 |
| C10-C9-C12 | 88.3 |

## COc1nc(-c2ccccc2)cc(C(C)(C)C)n1

| bond | length (Å) |
| --- | --- |
| C1-O2 | 1.424 |
| O2-C3 | 1.337 |
| C3:N4 | 1.332 |
| N4:C5 | 1.331 |
| C5-C6 | 1.481 |
| C6:C7 | 1.396 |
| C7:C8 | 1.390 |
| C8:C9 | 1.390 |
| C9:C10 | 1.391 |
| C10:C11 | 1.388 |
| C5:C12 | 1.400 |
| C12:C13 | 1.384 |
| C13-C14 | 1.518 |
| C14-C15 | 1.525 |
| C14-C16 | 1.531 |
| C14-C17 | 1.532 |
| C13:N18 | 1.345 |
| N18:C3 | 1.323 |
| C11:C6 | 1.397 |

| angle | value (degrees) |
| --- | --- |
| C1-O2-C3 | 116.5 |
| O2-C3-N4 | 113.3 |
| O2-C3-N18 | 118.9 |
| N4-C3-N18 | 127.8 |
| C3-N4-C5 | 115.8 |
| N4-C5-C6 | 116.6 |
| N4-C5-C12 | 121.4 |
| C6-C5-C12 | 122.0 |
| C5-C6-C7 | 121.5 |
| C5-C6-C11 | 119.4 |
| C7-C6-C11 | 119.1 |
| C6-C7-C8 | 120.4 |
| C7-C8-C9 | 120.1 |
| C8-C9-C10 | 119.7 |